Conformers, computed (isolated molecules, atoms numbered as in the SMILES, hydrogens last, machine-learned potential, ±0.004 eV)

**COC[C@@H]1N[C@H]1[SiH3]**

conformer: shape | relative energy (eV)
- 1: C1-O2-C3-C4 -179°; O2-C3-C4-N5 38° | 0.000
- 2: C1-O2-C3-C4 179°; O2-C3-C4-N5 155° | 0.006
- 3: C1-O2-C3-C4 71°; O2-C3-C4-N5 -92° | 0.011
- 4: C1-O2-C3-C4 177°; O2-C3-C4-N5 -90° | 0.019
- 5: C1-O2-C3-C4 -71°; O2-C3-C4-N5 164° | 0.026

**COC[C@@H]1N[C@@H]1c1ccc(Cl)cc1**

- 1: C1-O2-C3-C4 180°; O2-C3-C4-N5 162°; N5-C6-C7-C8 -138° | 0.000
- 2: C1-O2-C3-C4 166°; O2-C3-C4-N5 19°; N5-C6-C7-C8 36°; hydrogen bond N5-H···O2 2.17 Å | 0.030
- 3: C1-O2-C3-C4 -179°; O2-C3-C4-N5 -76°; N5-C6-C7-C8 -154° | 0.036
- 4: C1-O2-C3-C4 77°; O2-C3-C4-N5 160°; N5-C6-C7-C8 -133° | 0.070
- 5: C1-O2-C3-C4 -87°; O2-C3-C4-N5 35°; N5-C6-C7-C8 -162° | 0.071

**COC[C@@H]1N[C@H]1c1ccc(Cl)cc1**

- 1: C1-O2-C3-C4 -180°; O2-C3-C4-N5 37°; N5-C6-C7-C8 -169° | 0.000
- 2: C1-O2-C3-C4 179°; O2-C3-C4-N5 156°; N5-C6-C7-C8 -57° | 0.113
- 3: C1-O2-C3-C4 73°; O2-C3-C4-N5 -91°; N5-C6-C7-C8 119° | 0.144

**COC[C@@H]1N[C@@H]1c1ccc(N)cc1**

- 1: C1-O2-C3-C4 -175°; O2-C3-C4-N5 158°; N5-C6-C7-C8 17°; C9-C10-N11-H24 27° | 0.000
- 2: C1-O2-C3-C4 179°; O2-C3-C4-N5 -88°; N5-C6-C7-C8 8°; C9-C10-N11-H24 156° | 0.023
- 3: C1-O2-C3-C4 179°; O2-C3-C4-N5 -89°; N5-C6-C7-C8 -173°; C9-C10-N11-H24 28° | 0.025
- 4: C1-O2-C3-C4 -178°; O2-C3-C4-N5 163°; N5-C6-C7-C8 -137°; C9-C10-N11-H24 -28° | 0.075
- 5: C1-O2-C3-C4 -177°; O2-C3-C4-N5 162°; N5-C6-C7-C8 39°; C9-C10-N11-H24 155° | 0.076

**COC[C@@H]1N[C@@H]1c1cccs1**

- 1: C1-O2-C3-C4 -175°; O2-C3-C4-N5 161°; N5-C6-C7-C8 41° | 0.000
- 2: C1-O2-C3-C4 -180°; O2-C3-C4-N5 162°; N5-C6-C7-C8 -131° | 0.002
- 3: C1-O2-C3-C4 -178°; O2-C3-C4-N5 -79°; N5-C6-C7-C8 31° | 0.015
- 4: C1-O2-C3-C4 67°; O2-C3-C4-N5 -90°; N5-C6-C7-C8 31° | 0.026
- 5: C1-O2-C3-C4 167°; O2-C3-C4-N5 19°; N5-C6-C7-C8 40°; hydrogen bond N5-H···O2 2.18 Å | 0.026

**COc1ccc([C@@H]2N[C@@H]2C(C)(C)C)cc1**

- 1: C1-O2-C3-C4 180°; C5-C6-C7-N8 156°; N8-C9-C10-C11 -161° | 0.000
- 2: C1-O2-C3-C4 -179°; C5-C6-C7-N8 -26°; N8-C9-C10-C11 82° | 0.007